# Geometry (computed, isolated molecules, Å, at the energy minimum)

28
C11H13NO2S
N 0.0642 -0.5919 -0.4998
H 1.5748 -1.8624 1.6565
H -1.7653 -0.1815 -3.9676
H 1.4789 2.2821 2.8054
H -3.0158 0.4856 -0.9156
S -1.4476 -1.8495 -2.3398
H 3.2702 -1.6892 2.1097
C 2.3766 0.1410 1.3554
O -2.8394 -2.1730 -2.3607
C 0.0369 0.4184 0.4293
H 1.9987 -1.0238 3.1400
C -1.2390 1.0214 0.3744
C -1.9980 0.3152 -0.6105
C -1.5218 2.1054 1.2223
C 0.7296 1.9116 2.1176
H -0.0408 -0.6488 -3.7970
H -2.4892 2.5866 1.1992
H -1.1848 -1.7354 -4.6376
C 2.3032 -1.1884 2.1077
H 0.7591 -1.3111 -0.6020
C -0.5343 2.5368 2.0817
C -1.1718 -0.6594 -1.1006
C 1.0503 0.8424 1.3017
C -1.0668 -1.0032 -3.8415
O -0.4470 -2.8617 -2.1470
H 2.7402 -0.0317 0.3387
H -0.7246 3.3699 2.7431
H 3.1037 0.7947 1.8371

Structure: CCc1cccc2cc(S(C)(=O)=O)[nH]c12

13
C4H5FN2O
H -1.5511 1.7753 1.0574
C -0.0226 -0.1376 0.1120
O -1.0427 1.3244 1.7352
C -0.0432 -1.0070 -0.9591
C -0.8736 -0.0260 1.3340
N 1.6921 0.4478 -1.2361
H 1.2809 1.4775 0.4800
H -1.8290 -0.5219 1.1555
H -0.7236 -1.8152 -1.1510
N 1.0196 0.6954 -0.0911
C 1.0468 -0.5805 -1.7347
H -0.3945 -0.5200 2.1774
F 1.4407 -1.1122 -2.8795

Structure: OCc1cc(F)n[nH]1

26
C12H12O2
C -0.2213 1.0693 0.3770
C -0.1980 -3.6880 -0.1957
H -0.6798 3.3732 -2.0584
C -2.6677 2.1756 1.1144
O 1.3896 -2.9612 1.1942
H 1.5383 -0.3852 1.8236
H -0.6890 0.6732 1.2664
H 2.5651 0.6106 -1.5001
C 1.6187 -0.5896 0.7533
H 0.8994 -4.9716 1.2650
C 0.9588 -1.8939 0.4627
C 1.0042 0.5352 -0.0358
H -0.5248 -1.6416 -1.0988
H 2.6839 -0.6657 0.5268
O -2.0077 2.6650 -0.0364
H -2.0653 2.3306 2.0111
C 1.6188 1.0240 -1.1790
C -0.8200 2.0863 -0.3573
C 1.0141 2.0482 -1.9092
H -3.5885 2.7432 1.1948
H -2.9014 1.1143 1.0143
H 1.4948 2.4323 -2.7977
C 0.6728 -4.0423 0.7772
H -0.8862 -4.3404 -0.7025
C -0.1974 2.5793 -1.5070
C -0.0114 -2.2807 -0.4028

Structure: COc1cccc(Cc2ccco2)c1

23
C9H12ClN
C 2.9311 -0.7173 0.9604
H -0.4163 0.5562 -2.4187
C -0.9860 0.3847 -0.3283
C -0.8287 1.1820 -1.6261
H -2.0874 -1.3745 0.3344
H -2.5559 1.6587 0.4305
N 1.2720 0.9187 0.3665
C -1.5812 1.2906 0.7531
H 3.9346 -0.9378 1.2892
H -1.7143 0.7442 1.6878
H -1.8017 1.5506 -1.9530
H 0.0239 -2.1996 0.0958
C 2.4968 0.5891 0.7695
C 0.7313 -1.4096 0.2885
C -1.9278 -0.7897 -0.5723
Cl 2.4675 -3.3761 0.9179
H -1.5535 -1.4528 -1.3529
H -2.8964 -0.4101 -0.8967
C 2.0152 -1.7227 0.7088
C 0.3931 -0.0663 0.1275
H 3.1753 1.4125 0.9522
H -0.1638 2.0292 -1.4738
H -0.9279 2.1399 0.9398

Structure: CC(C)(C)c1cc(Cl)ccn1

25
C9H12BNO2
H 3.3396 -1.8065 -1.0263
H -4.0942 0.4092 -1.0704
C -1.2917 1.5635 0.1357
H -0.1080 -0.7975 3.0096
H -0.4293 -1.2479 1.3187
C -2.1608 0.6993 -0.5295
C 0.0831 1.4583 -0.0389
H 0.7363 2.1280 0.5039
H -2.2733 -0.9498 -1.9019
B 2.6292 -1.0547 -0.4354
H 0.1533 -1.1225 -2.2077
C 2.1306 0.3191 -1.0276
H 0.4043 -2.3894 2.3737
H 2.4166 0.3900 -2.0781
H 2.6477 1.1293 -0.5055
O 2.0703 0.2673 2.1341
C -0.2422 -0.3630 -1.5437
H -1.6927 2.3186 0.7999
C 0.2742 -1.3336 2.1483
C -1.6166 -0.2685 -1.3764
N -3.5403 0.7558 -0.3049
C 0.6381 0.4929 -0.8771
C 1.5754 -0.7395 1.7191
O 2.2188 -1.5164 0.7832
H -3.8685 1.6581 -0.0029

Structure: CC(=O)OBCc1ccc(N)cc1